# Computed reaction energies (gas phase, 298.15 K, machine-learned potential, ±2 kJ/mol)

{"reaction": "OCC1OCOO1 -> O=CC1OCOO1 + hydrogen ([H][H])", "type": "loss of hydrogen from the alcohol", "delta_h_kj_per_mol": 98, "delta_g_kj_per_mol": 60}
{"reaction": "OCC1OCOO1 + chlorine (ClCl) -> OC(Cl)C1OCOO1 + hydrogen chloride (Cl)", "type": "chlorination of a saturated carbon", "delta_h_kj_per_mol": -126, "delta_g_kj_per_mol": -124}
{"reaction": "[N-]=[N+]=CCC1CC1 + hydrogen ([H][H]) -> CCCCC=[N+]=[N-]", "type": "opening of the three-membered ring with hydrogen", "delta_h_kj_per_mol": -152, "delta_g_kj_per_mol": -119}
{"reaction": "[N-]=[N+]=CCC1CC1 + chlorine (ClCl) -> [N-]=[N+]=CCC1(Cl)CC1 + hydrogen chloride (Cl)", "type": "chlorination of a saturated carbon", "delta_h_kj_per_mol": -127, "delta_g_kj_per_mol": -123}
{"reaction": "OCOc1nnn[nH]1 -> O=COc1nnn[nH]1 + hydrogen ([H][H])", "type": "loss of hydrogen from the alcohol", "delta_h_kj_per_mol": 60, "delta_g_kj_per_mol": 23}
{"reaction": "OCOc1nnn[nH]1 + chlorine (ClCl) -> OC(Cl)Oc1nnn[nH]1 + hydrogen chloride (Cl)", "type": "chlorination of a saturated carbon", "delta_h_kj_per_mol": -123, "delta_g_kj_per_mol": -121}
{"reaction": "C=NC(=O)CN(C)C + chlorine (ClCl) -> C=NC(=O)C(Cl)N(C)C + hydrogen chloride (Cl)", "type": "chlorination of a saturated carbon", "delta_h_kj_per_mol": -137, "delta_g_kj_per_mol": -135}
{"reaction": "C=NC(=O)CN(C)C + chlorine (ClCl) -> C=NC(=O)CN(C)CCl + hydrogen chloride (Cl)", "type": "chlorination of a saturated carbon", "delta_h_kj_per_mol": -145, "delta_g_kj_per_mol": -142}
{"reaction": "COCC=NCS + methane (C) -> CC=NCS + dimethyl ether (COC)", "type": "exchange of groups with methane", "delta_h_kj_per_mol": 12, "delta_g_kj_per_mol": 6}
{"reaction": "COCC=NCS + chlorine (ClCl) -> COCC=NC(S)Cl + hydrogen chloride (Cl)", "type": "chlorination of a saturated carbon", "delta_h_kj_per_mol": -122, "delta_g_kj_per_mol": -119}
{"reaction": "CNc1ccccc1 + chlorine (ClCl) -> CNc1cccc(Cl)c1 + hydrogen chloride (Cl)", "type": "chlorination of the aromatic ring", "delta_h_kj_per_mol": -126, "delta_g_kj_per_mol": -124}
{"reaction": "CNc1ccccc1 + chlorine (ClCl) -> CNc1ccccc1Cl + hydrogen chloride (Cl)", "type": "chlorination of the aromatic ring", "delta_h_kj_per_mol": -130, "delta_g_kj_per_mol": -127}
{"reaction": "FCCCCC1CC1 + chlorine (ClCl) -> FCCCCC1CC1Cl + hydrogen chloride (Cl)", "type": "chlorination of a saturated carbon", "delta_h_kj_per_mol": -120, "delta_g_kj_per_mol": -116}
{"reaction": "FCCCCC1CC1 + methane (C) -> ethylcyclopropane (CCC1CC1) + CCCF", "type": "exchange of groups with methane", "delta_h_kj_per_mol": 10, "delta_g_kj_per_mol": 3}
{"reaction": "C=CCS(=O)(=O)NCO -> C=CCS(=O)(=O)NC=O + hydrogen ([H][H])", "type": "loss of hydrogen from the alcohol", "delta_h_kj_per_mol": 44, "delta_g_kj_per_mol": 7}
{"reaction": "C=CCS(=O)(=O)NCO + water (O) -> CC(O)CS(=O)(=O)NCO", "type": "addition of water to the C=C bond", "delta_h_kj_per_mol": -52, "delta_g_kj_per_mol": -1}
{"reaction": "Cc1ccc(S)s1 + nitric acid (O[N+](=O)[O-]) -> Cc1sc(S)cc1[N+](=O)[O-] + water (O)", "type": "nitration of the aromatic ring with nitric acid", "delta_h_kj_per_mol": -121, "delta_g_kj_per_mol": -114}
{"reaction": "Cc1ccc(S)s1 + nitric acid (O[N+](=O)[O-]) -> Cc1cc([N+](=O)[O-])c(S)s1 + water (O)", "type": "nitration of the aromatic ring with nitric acid", "delta_h_kj_per_mol": -121, "delta_g_kj_per_mol": -113}
{"reaction": "NC(=O)C=NO + water (O) -> ammonia (N) + O=C(O)C=NO", "type": "hydrolysis of the C(=O)-N bond", "delta_h_kj_per_mol": 20, "delta_g_kj_per_mol": 23}
{"reaction": "NC(=O)C=NO + methane (C) -> C=NO + acetamide (CC(N)=O)", "type": "exchange of groups with methane", "delta_h_kj_per_mol": 24, "delta_g_kj_per_mol": 13}
{"reaction": "C=CC(O)C(C)(C)C + hydrogen chloride (Cl) -> CC(C)(C)C(O)CCCl", "type": "addition of hydrogen chloride to the C=C bond", "delta_h_kj_per_mol": -64, "delta_g_kj_per_mol": -18}
{"reaction": "C=CC(O)C(C)(C)C + bromine (BrBr) -> CC(C)(C)C(O)C(Br)CBr", "type": "addition of bromine to the C=C bond", "delta_h_kj_per_mol": -109, "delta_g_kj_per_mol": -60}
{"reaction": "CP(C)(=O)C=CC1CC1 + hydrogen bromide (Br) -> CP(C)(=O)C(Br)CC1CC1", "type": "addition of hydrogen bromide to the C=C bond", "delta_h_kj_per_mol": -60, "delta_g_kj_per_mol": -14}
{"reaction": "CP(C)(=O)C=CC1CC1 + bromine (BrBr) -> CP(C)(=O)C(Br)C(Br)C1CC1", "type": "addition of bromine to the C=C bond", "delta_h_kj_per_mol": -101, "delta_g_kj_per_mol": -50}